Reaction enthalpies from bond strengths, calculated (isolated molecules, 298.15 K, bond dissociation enthalpies in kJ/mol, from a machine-learned potential, ±2 kJ/mol)

CC(C)CC(CN)CO + hydrogen, [H][H] → CC(C)CCCO + methylamine, CN: ΔH -17.7 kJ/mol
  broken: C-C in CC(C)CC(CN)CO 348.2, H-H in hydrogen, [H][H] 435.4
  formed: C-H in CC(C)CCCO 413.5, C-H in methylamine, CN 387.8